House of single atoms of S, S16, calculated

Start (Å):
S -4.14 -0.05 0.07
S -2.22 -0.11 0.09
S -0.20 0.10 -0.06
S 1.67 0.04 0.04
S 3.49 -0.05 -0.12
S 4.18 1.46 0.07
S 4.18 3.35 0.01
S 4.11 5.24 0.12
S 2.95 6.80 0.02
S 1.52 8.10 0.04
S 0.23 9.47 -0.01
S -1.20 8.47 -0.19
S -2.56 7.08 -0.06
S -3.95 5.72 -0.11
S -4.20 3.85 0.03
S -4.11 1.92 -0.02

Relaxed: S7 and 3 S3
Energy released: 19.0 eV, ±2%

Tree of single atoms of O, O12

Start (Å):
O (-0.01, 0.02, -0.05); O (0.01, 1.18, -0.04); O (0.01, 2.59, 0.06); O (-0.10, 3.76, 0.02); O (-0.09, 5.05, -0.00); O (0.06, 6.26, 0.03); O (-2.67, 2.69, 0.01); O (-1.29, 2.29, 0.01); O (1.36, 2.21, 0.08); O (2.66, 2.71, -0.02); O (-1.78, 4.82, 0.01); O (1.76, 4.91, -0.00)

Relaxed: O3, 4 O2 and O
Energy released: 30.7 eV, ±2%